**Isomers, computed (gas phase, 298.15 K)**

**C9H14ClN (±0.2 kcal/mol)**

isomer: enthalpy above the lowest of these (kcal/mol)
C#C[C@]1(NC)CCCC[C@H]1Cl: 0.8
C#C[C@]1(NC)CCCC[C@@H]1Cl: 0.0

**C3H4BrNO (±0.3 kcal/mol)**

C[C@](O)(Br)C#N: 0.0
N#C[C@H](O)CBr: 2.1

**C13H13N3O2 (±0.3 kcal/mol)**

C=C[C@H](CC#N)N/C=C/c1ccc([N+](=O)[O-])cc1: 0.0
C=C[C@H](CC#N)N/C=C\c1ccc([N+](=O)[O-])cc1: 0.6

**C3H4FNOS (±0.3 kcal/mol)**

N#C[C@](O)(F)CS: 0.0
O=C1N[C@H](S)[C@@H]1F: 6.9

**C5H6F3N3O (±0.5 kcal/mol)**

Cc1ncnn1COC(F)(F)F: 13.7
FC(F)(F)OCCc1cn[nH]n1: 25.9
COc1cnnn1CC(F)(F)F: 45.9
OC[C@H](c1c[nH]nn1)C(F)(F)F: 28.8
COCn1cnc(C(F)(F)F)n1: 30.2
N#CCNC(=O)NCC(F)(F)F: 0.0
N#CCNC(=O)[C@H](N)C(F)(F)F: 7.2
N#C[C@](N)(CC(F)(F)F)C(N)=O: 0.6
NCc1cn[nH]c1OC(F)(F)F: 28.8

**C9H16BN5O6Si (±0.3 kcal/mol)**

C[Si](C)(C)[C@H]([C@H](OCc1[nH]nnc1C#N)OB(O)O)[N+](=O)[O-]: 0.0
C[Si](C)(C)[C@H]([C@@H](OCc1[nH]nnc1C#N)OB(O)O)[N+](=O)[O-]: 4.6

**C9H7NO (±0.5 kcal/mol)**

C#Cc1ccncc1C(C)=O: 37.3
c1ccc(-c2ccon2)cc1: 24.0
c1ccc(-c2cnco2)cc1: 0.0

**C13H17N7O2 (±0.3 kcal/mol)**

C=Cn1nncc1/N=C\n1cnc(C(=O)OCC(C)(C)C)n1: 5.6
C=Cn1nncc1/N=C/n1cnc(C(=O)OCC(C)(C)C)n1: 0.0